# Reaction enthalpies from bond strengths (computed, gas phase, 298.15 K, bond dissociation enthalpies in kJ/mol, ±2 kJ/mol)

C=CC=NCC(=O)O + ClCl → C=CC=NCCl + O=C(O)Cl: ΔH -75.4 kJ/mol
  broken: C-C in C=CC=NCC(=O)O 310.7, Cl-Cl in ClCl 242.0
  formed: C-Cl in C=CC=NCCl 276.1, C-Cl in O=C(O)Cl 352.0

CC(C)COCC=O + C → CCC=O + CC(C)CO: ΔH -27.4 kJ/mol
  broken: C-O in CC(C)COCC=O 320.8, C-H in C 438.0
  formed: C-C in CCC=O 349.2, O-H in CC(C)CO 437.0